Computed conformers (isolated molecules, atoms numbered as in the SMILES, hydrogens last, from a machine-learned potential, ±0.1 kcal/mol)

COC(=O)[C@@H](O)c1cnc(N(C)C)nc1COc1ccno1

conformer: shape | energy above the lowest (kcal/mol)
1: C1-O2-C3-O4 -2°; O2-C3-C5-O6 -167°; C3-C5-O6-H27 -15°; C3-C5-C7-C8 104°; N9-C10-N11-C12 170°; hydrogen bond O6-H···O4 2.07 Å | 0.00
2: C1-O2-C3-O4 1°; O2-C3-C5-O6 -173°; C3-C5-O6-H27 -5°; C3-C5-C7-C8 99°; N9-C10-N11-C12 -168°; hydrogen bond O6-H···O4 2.06 Å | 0.15
3: C1-O2-C3-O4 1°; O2-C3-C5-O6 -173°; C3-C5-O6-H27 -5°; C3-C5-C7-C8 99°; N9-C10-N11-C12 171°; hydrogen bond O6-H···O4 2.06 Å | 0.25
4: C1-O2-C3-O4 0°; O2-C3-C5-O6 179°; C3-C5-O6-H27 -10°; C3-C5-C7-C8 107°; N9-C10-N11-C12 12°; hydrogen bond O6-H···O4 2.06 Å | 0.61
5: C1-O2-C3-O4 -1°; O2-C3-C5-O6 162°; C3-C5-O6-H27 25°; C3-C5-C7-C8 -12°; N9-C10-N11-C12 169°; hydrogen bond O6-H···O4 2.12 Å | 1.91

COC(=O)[C@@H](O)c1nc(F)ccc1O

1: C1-O2-C3-O4 1°; O2-C3-C5-O6 -17°; C3-C5-O6-H19 106°; C3-C5-C7-N8 -113°; C12-C13-O14-H22 151°; hydrogen bond O6-H···N8 1.99 Å; hydrogen bond O14-H···O4 1.79 Å | 0.00
2: C1-O2-C3-O4 0°; O2-C3-C5-O6 -169°; C3-C5-O6-H19 -21°; C3-C5-C7-N8 95°; C12-C13-O14-H22 162°; hydrogen bond O6-H···O4 2.02 Å; hydrogen bond O14-H···O6 1.85 Å | 1.14
3: C1-O2-C3-O4 -8°; O2-C3-C5-O6 152°; C3-C5-O6-H19 30°; C3-C5-C7-N8 17°; C12-C13-O14-H22 -159°; hydrogen bond O6-H···O4 2.13 Å; hydrogen bond O14-H···O6 1.86 Å | 1.18
4: C1-O2-C3-O4 -2°; O2-C3-C5-O6 161°; C3-C5-O6-H19 94°; C3-C5-C7-N8 -102°; C12-C13-O14-H22 151°; hydrogen bond O6-H···N8 2.06 Å | 2.77
5: C1-O2-C3-O4 -1°; O2-C3-C5-O6 124°; C3-C5-O6-H19 75°; C3-C5-C7-N8 114°; C12-C13-O14-H22 -142°; hydrogen bond O14-H···O4 1.76 Å | 3.15

COC(=O)[C@@H](O)c1onnc1Cl

1: C1-O2-C3-O4 -1°; O2-C3-C5-O6 178°; C3-C5-O6-H17 7°; C3-C5-C7-O8 -57°; hydrogen bond O6-H···O4 2.05 Å | 0.00
2: C1-O2-C3-O4 1°; O2-C3-C5-O6 -24°; C3-C5-O6-H17 43°; C3-C5-C7-O8 -64° | 2.61
3: C1-O2-C3-O4 2°; O2-C3-C5-O6 -13°; C3-C5-O6-H17 32°; C3-C5-C7-O8 144° | 3.20